A molecule relaxed and distorted: computed positions (Å); atoms in the order of the SMILES, hydrogens last

COP(=O)(CC(=O)OC[N+](=O)[O-])OC

Relaxed:
Positions:
C1 1.433 -2.149 0.945
O2 1.954 -0.935 0.369
P3 1.214 0.440 0.593
O4 0.442 0.520 1.831
C5 0.244 0.765 -0.894
C6 -1.015 -0.042 -0.851
O7 -1.087 -1.235 -0.951
O8 -2.103 0.751 -0.652
C9 -3.310 0.070 -0.593
N10 -3.797 -0.292 -1.979
O11 -4.878 -0.852 -1.998
O12 -3.107 -0.007 -2.935
O13 2.369 1.485 0.383
C14 3.352 1.628 1.422
H15 0.657 -2.549 0.298
H16 2.268 -2.838 1.004
H17 1.034 -1.947 1.935
H18 0.825 0.471 -1.766
H19 0.023 1.827 -0.931
H20 -4.058 0.736 -0.180
H21 -3.245 -0.869 -0.055
H22 2.860 1.795 2.377
H23 3.956 2.487 1.156
H24 3.971 0.735 1.470

0.623 eV higher:
Positions:
C1 1.424 -2.164 0.965
O2 1.934 -0.947 0.385
P3 1.251 0.458 0.596
O4 0.408 0.501 1.839
C5 0.249 0.764 -0.899
C6 -0.974 -0.045 -0.840
O7 -1.105 -1.201 -0.943
O8 -2.101 0.719 -0.639
C9 -3.287 0.098 -0.598
N10 -3.788 -0.287 -1.963
O11 -4.905 -0.838 -2.004
O12 -3.107 -0.033 -2.917
O13 2.373 1.470 0.375
C14 3.344 1.585 1.406
H15 0.659 -2.538 0.331
H16 2.251 -2.802 1.000
H17 1.045 -1.968 1.918
H18 0.806 0.475 -1.772
H19 0.029 1.800 -0.946
H20 -4.067 0.705 -0.192
H21 -3.273 -0.895 -0.046
H22 2.845 1.814 2.385
H23 4.019 2.486 1.118
H24 3.932 0.729 1.430